## Computed reaction enthalpies from bond strengths (gas phase, 298.15 K, bond dissociation enthalpies in kJ/mol, machine-learned potential, ±2 kJ/mol)

CC(N=[N+]=[N-])C1CC1 + Cl → CC(Cl)N=[N+]=[N-] + C1CC1; broken C-C in CC(N=[N+]=[N-])C1CC1 379, Cl-H in Cl 431; formed C-Cl in CC(Cl)N=[N+]=[N-] 318, C-H in C1CC1 455; ΔH 810 - 773 = 37 kJ/mol